## Reaction thermochemistry (computed, isolated molecules, 298.15 K, machine-learned potential, ±2 kJ/mol)

reaction	type	heat of reaction (kJ/mol)	Gibbs energy of reaction (kJ/mol)	log10 K
CC(Cl)CCO + methane, C ⇌ ethane, CC + OCCCCl	exchange of groups with methane	24.8	20.7	-3.6
COCC(=O)C1CO1 + water, O ⇌ COCC(=O)C(O)CO	opening of the epoxide with water	-112.6	-67.8	11.9
CC(C)CC=NO + hydrogen, [H][H] ⇌ CC(C)CCNO	hydrogenation of the C=N bond	-52.5	-15.1	2.6
CC(=O)CCC1CC1 + hydrogen, [H][H] ⇌ CC(=O)CCC(C)C	opening of the three-membered ring with hydrogen	-155.2	-121.5	21.3
COCCC(=O)SC + methane, C ⇌ CCOC + CSC(C)=O	exchange of groups with methane	9.2	-2.0	0.3
O=C1C=C(O)C(=O)O1 + water, O ⇌ O=C1OC(=O)C(O)C1O	addition of water to the C=C bond	10.2	56.1	-9.8
C1CNOC1 + chlorine, ClCl ⇌ ClC1CCNO1 + hydrogen chloride, Cl	chlorination of a saturated carbon	-151.8	-149.9	26.3
NC(=O)C1C=CCC=C1 + water, O ⇌ NC(=O)C1C=CCCC1O	addition of water to the C=C bond	-48.2	3.1	-0.5